Reaction enthalpies from bond strengths, computed (gas phase, 298.15 K, bond dissociation enthalpies in kJ/mol, machine-learned potential, ±2 kJ/mol)

COC(=O)c1ccc(C=O)o1 + hydrogen ([H][H]) -> formaldehyde (C=O) + 2-methoxycarbonylfuran (COC(=O)c1ccco1): ΔH 6.6 kJ/mol
  broken: C-C in COC(=O)c1ccc(C=O)o1 440.8, H-H in hydrogen ([H][H]) 435.4
  formed: C-H in formaldehyde (C=O) 368.5, C-H in 2-methoxycarbonylfuran (COC(=O)c1ccco1) 501.1

CC1CCCC1c1ccccc1 + ammonia (N) -> aniline (Nc1ccccc1) + methylcyclopentane (CC1CCCC1): ΔH 29.0 kJ/mol
  broken: C-C in CC1CCCC1c1ccccc1 419.3, N-H in ammonia (N) 448.6
  formed: C-N in aniline (Nc1ccccc1) 434.9, C-H in methylcyclopentane (CC1CCCC1) 404.0

NC(C(=O)O)C(=O)NCC=O + hydrogen ([H][H]) -> O=CCNC(=O)CC(=O)O + ammonia (N): ΔH -53.7 kJ/mol
  broken: C-N in NC(C(=O)O)C(=O)NCC=O 345.7, H-H in hydrogen ([H][H]) 435.4
  formed: C-H in O=CCNC(=O)CC(=O)O 386.2, N-H in ammonia (N) 448.6

CC(CF)CC=O + hydrogen peroxide (OO) -> CC(CO)CF + formic acid (O=CO): ΔH -291.4 kJ/mol
  broken: C-C in CC(CF)CC=O 352.4, O-O in hydrogen peroxide (OO) 209.5
  formed: C-O in CC(CO)CF 396.5, C-O in formic acid (O=CO) 456.8